## Isomers, calculated (isolated molecules, 298.15 K)

### C4H6N2O3 (±0.19 kcal/mol)

isomer	relative enthalpy (kcal/mol)
O=[N+]([O-])[C@H]1C[N@]1[C@@H]1CO1	0.0
O=[N+]([O-])[C@H]1C[N@@]1[C@@H]1CO1	4.9
O=[N+]([O-])[C@H]1C[N@@]1[C@H]1CO1	4.6
O=[N+]([O-])[C@H]1C[N@]1[C@H]1CO1	0.0

### C12H14O2 (±0.2 kcal/mol)

isomer	relative enthalpy (kcal/mol)
COC/C=C\C(=O)Cc1ccccc1	0.8
COC/C=C/C(=O)Cc1ccccc1	0.0

### C5H3F3O2 (±0.2 kcal/mol)

isomer	relative enthalpy (kcal/mol)
O=C=C/C=C/OC(F)(F)F	2.0
O=C=C/C=C\OC(F)(F)F	0.0

### C7H9NO5 (±0.2 kcal/mol)

isomer	relative enthalpy (kcal/mol)
CC(=O)CCOC(=O)/C=C\[N+](=O)[O-]	2.5
CC(=O)CCOC(=O)/C=C/[N+](=O)[O-]	0.0

### C12H15FO2S (±0.7 kcal/mol)

isomer	relative enthalpy (kcal/mol)
CS(=O)(=O)[C@H]1CC[C@@H](c2ccc(F)cc2)C1	3.5
O=S(=O)(c1ccccc1)[C@H]1CCC[C@H](F)C1	0.0

### C15H16O2 (±0.7 kcal/mol)

isomer	relative enthalpy (kcal/mol)
OCc1cccc(OCCc2ccccc2)c1	18.4
COC(=O)c1cccc2cccc(C(C)C)c12	0.0
COC[C@H](Oc1ccccc1)c1ccccc1	28.5
COc1ccc([C@@H]2C=C[C@@H](C(C)=O)C=C2)cc1	37.5
C#CCC(=C)CO/C=C\c1ccc(OC)cc1	92.8
COc1ccc(Cc2cccc(OC)c2)cc1	26.0

### C9H10N4O4 (±0.7 kcal/mol)

isomer	relative enthalpy (kcal/mol)
NC(=O)N(C=O)C(=O)c1conc1C[C@H]1CN1	0.0
OCCN(O/C=N/O)c1ccc2nnoc2c1	87.5
C=C(CO)N(C(C)=O)c1cc(C(=O)O)nnn1	8.1

### C12H15ClN2O4S2 (±0.3 kcal/mol)

isomer	relative enthalpy (kcal/mol)
CN[C@H]1Sc2cc(S(N)(=O)=O)c(Cl)cc2C[C@@H]1C(=O)OC	0.8
CN[C@H]1Sc2cc(S(N)(=O)=O)c(Cl)cc2C[C@H]1C(=O)OC	0.0